Bond dissociation enthalpy by substituent, calculated (gas phase, 298.15 K, machine-learned potential, ±0.02 eV)

{"substituent": "acetoxy", "molecule": "CC(=O)OC(N)C(=O)OCS(C)(=O)=O", "product": "CC(=O)OC(N)C(=O)O[CH]S(C)(=O)=O + [H]", "bond_dissociation_enthalpy_ev": 4.406}
{"substituent": "chloro", "molecule": "CS(=O)(=O)COC(=O)C(N)Cl", "product": "CS(=O)(=O)[CH]OC(=O)C(N)Cl + [H]", "bond_dissociation_enthalpy_ev": 4.359}
{"substituent": "hydroxymethyl", "molecule": "CS(=O)(=O)COC(=O)C(N)CO", "product": "CS(=O)(=O)[CH]OC(=O)C(N)CO + [H]", "bond_dissociation_enthalpy_ev": 4.370}
{"substituent": "isopropyl", "molecule": "CC(C)C(N)C(=O)OCS(C)(=O)=O", "product": "CC(C)C(N)C(=O)O[CH]S(C)(=O)=O + [H]", "bond_dissociation_enthalpy_ev": 4.320}
{"substituent": "acetamido", "molecule": "CC(=O)NC(N)C(=O)OCS(C)(=O)=O", "product": "CC(=O)NC(N)C(=O)O[CH]S(C)(=O)=O + [H]", "bond_dissociation_enthalpy_ev": 4.352}
{"substituent": "cyano", "molecule": "CS(=O)(=O)COC(=O)C(N)C#N", "product": "CS(=O)(=O)[CH]OC(=O)C(N)C#N + [H]", "bond_dissociation_enthalpy_ev": 4.421}
{"substituent": "nitro", "molecule": "CS(=O)(=O)COC(=O)C(N)[N+](=O)[O-]", "product": "CS(=O)(=O)[CH]OC(=O)C(N)[N+](=O)[O-] + [H]", "bond_dissociation_enthalpy_ev": 4.299}
{"substituent": "tert-butyl", "molecule": "CC(C)(C)C(N)C(=O)OCS(C)(=O)=O", "product": "CC(C)(C)C(N)C(=O)O[CH]S(C)(=O)=O + [H]", "bond_dissociation_enthalpy_ev": 4.315}
{"substituent": "formyl", "molecule": "CS(=O)(=O)COC(=O)C(N)C=O", "product": "CS(=O)(=O)[CH]OC(=O)C(N)C=O + [H]", "bond_dissociation_enthalpy_ev": 4.397}
{"substituent": "benzyl", "molecule": "CS(=O)(=O)COC(=O)C(N)Cc1ccccc1", "product": "CS(=O)(=O)[CH]OC(=O)C(N)Cc1ccccc1 + [H]", "bond_dissociation_enthalpy_ev": 4.360}
{"substituent": "methylsulfonyl", "molecule": "CS(=O)(=O)COC(=O)C(N)S(C)(=O)=O", "product": "CS(=O)(=O)[CH]OC(=O)C(N)S(C)(=O)=O + [H]", "bond_dissociation_enthalpy_ev": 4.449}
{"substituent": "methoxy", "molecule": "COC(N)C(=O)OCS(C)(=O)=O", "product": "COC(N)C(=O)O[CH]S(C)(=O)=O + [H]", "bond_dissociation_enthalpy_ev": 4.357}
{"substituent": "aminomethyl", "molecule": "CS(=O)(=O)COC(=O)C(N)CN", "product": "CS(=O)(=O)[CH]OC(=O)C(N)CN + [H]", "bond_dissociation_enthalpy_ev": 4.332}
{"substituent": "carbamoyl", "molecule": "CS(=O)(=O)COC(=O)C(N)C(N)=O", "product": "CS(=O)(=O)[CH]OC(=O)C(N)C(N)=O + [H]", "bond_dissociation_enthalpy_ev": 4.384}
{"substituent": "cyclopropyl", "molecule": "CS(=O)(=O)COC(=O)C(N)C1CC1", "product": "CS(=O)(=O)[CH]OC(=O)C(N)C1CC1 + [H]", "bond_dissociation_enthalpy_ev": 4.366}
{"substituent": "methoxycarbonyl", "molecule": "COC(=O)C(N)C(=O)OCS(C)(=O)=O", "product": "COC(=O)C(N)C(=O)O[CH]S(C)(=O)=O + [H]", "bond_dissociation_enthalpy_ev": 4.433}
{"substituent": "acetyl", "molecule": "CC(=O)C(N)C(=O)OCS(C)(=O)=O", "product": "CC(=O)C(N)C(=O)O[CH]S(C)(=O)=O + [H]", "bond_dissociation_enthalpy_ev": 4.331}
{"substituent": "fluoro", "molecule": "CS(=O)(=O)COC(=O)C(N)F", "product": "CS(=O)(=O)[CH]OC(=O)C(N)F + [H]", "bond_dissociation_enthalpy_ev": 4.331}
{"substituent": "ethyl", "molecule": "CCC(N)C(=O)OCS(C)(=O)=O", "product": "CCC(N)C(=O)O[CH]S(C)(=O)=O + [H]", "bond_dissociation_enthalpy_ev": 4.326}
{"substituent": "bromo", "molecule": "CS(=O)(=O)COC(=O)C(N)Br", "product": "CS(=O)(=O)[CH]OC(=O)C(N)Br + [H]", "bond_dissociation_enthalpy_ev": 4.365}
{"substituent": "mercapto", "molecule": "CS(=O)(=O)COC(=O)C(N)S", "product": "CS(=O)(=O)[CH]OC(=O)C(N)S + [H]", "bond_dissociation_enthalpy_ev": 4.381}
{"substituent": "methylthio", "molecule": "CSC(N)C(=O)OCS(C)(=O)=O", "product": "CSC(N)C(=O)O[CH]S(C)(=O)=O + [H]", "bond_dissociation_enthalpy_ev": 4.420}
{"substituent": "carboxy", "molecule": "CS(=O)(=O)COC(=O)C(N)C(=O)O", "product": "CS(=O)(=O)[CH]OC(=O)C(N)C(=O)O + [H]", "bond_dissociation_enthalpy_ev": 4.354}
{"substituent": "phenyl", "molecule": "CS(=O)(=O)COC(=O)C(N)c1ccccc1", "product": "CS(=O)(=O)[CH]OC(=O)C(N)c1ccccc1 + [H]", "bond_dissociation_enthalpy_ev": 4.327}
{"substituent": "trifluoromethyl", "molecule": "CS(=O)(=O)COC(=O)C(N)C(F)(F)F", "product": "CS(=O)(=O)[CH]OC(=O)C(N)C(F)(F)F + [H]", "bond_dissociation_enthalpy_ev": 4.327}
{"substituent": "ethynyl", "molecule": "C#CC(N)C(=O)OCS(C)(=O)=O", "product": "C#CC(N)C(=O)O[CH]S(C)(=O)=O + [H]", "bond_dissociation_enthalpy_ev": 4.370}
{"substituent": "vinyl", "molecule": "C=CC(N)C(=O)OCS(C)(=O)=O", "product": "C=CC(N)C(=O)O[CH]S(C)(=O)=O + [H]", "bond_dissociation_enthalpy_ev": 4.327}
{"substituent": "methyl", "molecule": "CC(N)C(=O)OCS(C)(=O)=O", "product": "CC(N)C(=O)O[CH]S(C)(=O)=O + [H]", "bond_dissociation_enthalpy_ev": 4.304}
{"substituent": "H", "molecule": "CS(=O)(=O)COC(=O)CN", "product": "CS(=O)(=O)[CH]OC(=O)CN + [H]", "bond_dissociation_enthalpy_ev": 4.324}
{"substituent": "hydroxy", "molecule": "CS(=O)(=O)COC(=O)C(N)O", "product": "CS(=O)(=O)[CH]OC(=O)C(N)O + [H]", "bond_dissociation_enthalpy_ev": 4.367}
{"substituent": "amino", "molecule": "CS(=O)(=O)COC(=O)C(N)N", "product": "CS(=O)(=O)[CH]OC(=O)C(N)N + [H]", "bond_dissociation_enthalpy_ev": 4.334}
{"substituent": "dimethylamino", "molecule": "CN(C)C(N)C(=O)OCS(C)(=O)=O", "product": "CN(C)C(N)C(=O)O[CH]S(C)(=O)=O + [H]", "bond_dissociation_enthalpy_ev": 4.328}

{"substituent": "fluoro", "molecule": "CC(C)(C)c1ccc(F)[nH]1", "product": "CC(C)(C)c1[c]cc(F)[nH]1 + [H]", "bond_dissociation_enthalpy_ev": 5.159}
{"substituent": "cyano", "molecule": "CC(C)(C)c1ccc(C#N)[nH]1", "product": "CC(C)(C)c1[c]cc(C#N)[nH]1 + [H]", "bond_dissociation_enthalpy_ev": 5.186}
{"substituent": "acetoxy", "molecule": "CC(=O)Oc1ccc(C(C)(C)C)[nH]1", "product": "CC(=O)Oc1c[c]c(C(C)(C)C)[nH]1 + [H]", "bond_dissociation_enthalpy_ev": 5.164}
{"substituent": "chloro", "molecule": "CC(C)(C)c1ccc(Cl)[nH]1", "product": "CC(C)(C)c1[c]cc(Cl)[nH]1 + [H]", "bond_dissociation_enthalpy_ev": 5.159}
{"substituent": "cyclopropyl", "molecule": "CC(C)(C)c1ccc(C2CC2)[nH]1", "product": "CC(C)(C)c1[c]cc(C2CC2)[nH]1 + [H]", "bond_dissociation_enthalpy_ev": 5.147}
{"substituent": "vinyl", "molecule": "C=Cc1ccc(C(C)(C)C)[nH]1", "product": "C=Cc1c[c]c(C(C)(C)C)[nH]1 + [H]", "bond_dissociation_enthalpy_ev": 5.161}
{"substituent": "dimethylamino", "molecule": "CN(C)c1ccc(C(C)(C)C)[nH]1", "product": "CN(C)c1c[c]c(C(C)(C)C)[nH]1 + [H]", "bond_dissociation_enthalpy_ev": 5.135}
{"substituent": "tert-butyl", "molecule": "CC(C)(C)c1ccc(C(C)(C)C)[nH]1", "product": "CC(C)(C)c1[c]cc(C(C)(C)C)[nH]1 + [H]", "bond_dissociation_enthalpy_ev": 5.148}
{"substituent": "hydroxymethyl", "molecule": "CC(C)(C)c1ccc(CO)[nH]1", "product": "CC(C)(C)c1[c]cc(CO)[nH]1 + [H]", "bond_dissociation_enthalpy_ev": 5.157}
{"substituent": "amino", "molecule": "CC(C)(C)c1ccc(N)[nH]1", "product": "CC(C)(C)c1[c]cc(N)[nH]1 + [H]", "bond_dissociation_enthalpy_ev": 5.135}
{"substituent": "carboxy", "molecule": "CC(C)(C)c1ccc(C(=O)O)[nH]1", "product": "CC(C)(C)c1[c]cc(C(=O)O)[nH]1 + [H]", "bond_dissociation_enthalpy_ev": 5.167}
{"substituent": "isopropyl", "molecule": "CC(C)c1ccc(C(C)(C)C)[nH]1", "product": "CC(C)c1c[c]c(C(C)(C)C)[nH]1 + [H]", "bond_dissociation_enthalpy_ev": 5.148}
{"substituent": "methoxycarbonyl", "molecule": "COC(=O)c1ccc(C(C)(C)C)[nH]1", "product": "COC(=O)c1c[c]c(C(C)(C)C)[nH]1 + [H]", "bond_dissociation_enthalpy_ev": 5.162}
{"substituent": "mercapto", "molecule": "CC(C)(C)c1ccc(S)[nH]1", "product": "CC(C)(C)c1[c]cc(S)[nH]1 + [H]", "bond_dissociation_enthalpy_ev": 5.116}
{"substituent": "methylthio", "molecule": "CSc1ccc(C(C)(C)C)[nH]1", "product": "CSc1c[c]c(C(C)(C)C)[nH]1 + [H]", "bond_dissociation_enthalpy_ev": 5.142}
{"substituent": "acetyl", "molecule": "CC(=O)c1ccc(C(C)(C)C)[nH]1", "product": "CC(=O)c1c[c]c(C(C)(C)C)[nH]1 + [H]", "bond_dissociation_enthalpy_ev": 5.158}
{"substituent": "nitro", "molecule": "CC(C)(C)c1ccc([N+](=O)[O-])[nH]1", "product": "CC(C)(C)c1[c]cc([N+](=O)[O-])[nH]1 + [H]", "bond_dissociation_enthalpy_ev": 5.181}
{"substituent": "aminomethyl", "molecule": "CC(C)(C)c1ccc(CN)[nH]1", "product": "CC(C)(C)c1[c]cc(CN)[nH]1 + [H]", "bond_dissociation_enthalpy_ev": 5.148}
{"substituent": "ethynyl", "molecule": "C#Cc1ccc(C(C)(C)C)[nH]1", "product": "C#Cc1c[c]c(C(C)(C)C)[nH]1 + [H]", "bond_dissociation_enthalpy_ev": 5.165}
{"substituent": "H", "molecule": "CC(C)(C)c1ccc[nH]1", "product": "CC(C)(C)c1[c]cc[nH]1 + [H]", "bond_dissociation_enthalpy_ev": 5.154}
{"substituent": "phenyl", "molecule": "CC(C)(C)c1ccc(-c2ccccc2)[nH]1", "product": "CC(C)(C)c1[c]cc(-c2ccccc2)[nH]1 + [H]", "bond_dissociation_enthalpy_ev": 5.156}
{"substituent": "benzyl", "molecule": "CC(C)(C)c1ccc(Cc2ccccc2)[nH]1", "product": "CC(C)(C)c1[c]cc(Cc2ccccc2)[nH]1 + [H]", "bond_dissociation_enthalpy_ev": 5.149}
{"substituent": "methylsulfonyl", "molecule": "CC(C)(C)c1ccc(S(C)(=O)=O)[nH]1", "product": "CC(C)(C)c1[c]cc(S(C)(=O)=O)[nH]1 + [H]", "bond_dissociation_enthalpy_ev": 5.170}
{"substituent": "methoxy", "molecule": "COc1ccc(C(C)(C)C)[nH]1", "product": "COc1c[c]c(C(C)(C)C)[nH]1 + [H]", "bond_dissociation_enthalpy_ev": 5.148}
{"substituent": "bromo", "molecule": "CC(C)(C)c1ccc(Br)[nH]1", "product": "CC(C)(C)c1[c]cc(Br)[nH]1 + [H]", "bond_dissociation_enthalpy_ev": 5.155}
{"substituent": "hydroxy", "molecule": "CC(C)(C)c1ccc(O)[nH]1", "product": "CC(C)(C)c1[c]cc(O)[nH]1 + [H]", "bond_dissociation_enthalpy_ev": 5.151}
{"substituent": "trifluoromethyl", "molecule": "CC(C)(C)c1ccc(C(F)(F)F)[nH]1", "product": "CC(C)(C)c1[c]cc(C(F)(F)F)[nH]1 + [H]", "bond_dissociation_enthalpy_ev": 5.164}
{"substituent": "acetamido", "molecule": "CC(=O)Nc1ccc(C(C)(C)C)[nH]1", "product": "CC(=O)Nc1c[c]c(C(C)(C)C)[nH]1 + [H]", "bond_dissociation_enthalpy_ev": 5.164}
{"substituent": "formyl", "molecule": "CC(C)(C)c1ccc(C=O)[nH]1", "product": "CC(C)(C)c1[c]cc(C=O)[nH]1 + [H]", "bond_dissociation_enthalpy_ev": 5.165}
{"substituent": "ethyl", "molecule": "CCc1ccc(C(C)(C)C)[nH]1", "product": "CCc1c[c]c(C(C)(C)C)[nH]1 + [H]", "bond_dissociation_enthalpy_ev": 5.148}
{"substituent": "methyl", "molecule": "Cc1ccc(C(C)(C)C)[nH]1", "product": "Cc1c[c]c(C(C)(C)C)[nH]1 + [H]", "bond_dissociation_enthalpy_ev": 5.151}